Computed isomers (gas phase, 298.15 K)

C7H14N2O2 (±0.9 kJ/mol)

isomer                     relative enthalpy (kJ/mol)
C1C[C@@H]2OCNC[C@@H]2OCN1  6
C1C[C@@H]2OCNC[C@H]2OCN1   0

C11H18BrFN2O3S2 (±1.3 kJ/mol)

isomer                                                            relative enthalpy (kJ/mol)
N[C@@H]1[C@@H](C(=O)CS(N)(=O)=O)[C@H](F)C[C@@]2(Br)CSCC[C@@H]12   11
N[C@@H]1[C@@H](C(=O)CS(N)(=O)=O)[C@@H](F)C[C@@]2(Br)CSCC[C@@H]12  5
N[C@@H]1[C@@H](C(=O)CS(N)(=O)=O)[C@H](F)C[C@@]2(Br)CSCC[C@H]12    2
N[C@@H]1[C@@H](C(=O)CS(N)(=O)=O)[C@@H](F)C[C@]2(Br)CSCC[C@@H]12   0

C12H17N5O (±3 kJ/mol)

isomer                                      relative enthalpy (kJ/mol)
O[C@@H]1CCC[C@H](/N=N/[C@H]2Cc3ncnnc3C2)C1  186
NC(=O)NN[C@@H]1CCC[C@@H]1/N=N/c1ccccc1      96
CC(C)(C)N(O)c1ncc2c(N)c(N)ccc2n1            56
CC(C)(C)c1cc2nc(CCO)nnc2c(N)n1              0

C15H29ClN2O3S2 (±1.4 kJ/mol)

isomer                                                              relative enthalpy (kJ/mol)
CNS(=O)(=O)[C@@H]1SC[C@@H]2N[C@H](CCl)C[C@@H]2[C@@]1(C)C(C)(C)COC   31
CNS(=O)(=O)[C@@H]1SC[C@@H]2N[C@H](CCl)C[C@H]2[C@@]1(C)C(C)(C)COC    19
CNS(=O)(=O)[C@@H]1SC[C@@H]2N[C@@H](CCl)C[C@@H]2[C@@]1(C)C(C)(C)COC  11
CNS(=O)(=O)[C@@H]1SC[C@H]2N[C@@H](CCl)C[C@@H]2[C@@]1(C)C(C)(C)COC   0

C11H13NO2 (±3 kJ/mol)

isomer                      relative enthalpy (kJ/mol)
O/N=C(/COc1ccccc1)C1CC1     361
CC(=O)/C(CCc1ccccc1)=N/O    224
CC(=O)/C(Cc1ccc(C)cc1)=N/O  217
COCC[C@@H](O)c1ccc(C#N)cc1  159
N#Cc1ccc(C[C@@H](O)CCO)cc1  116
CC(=O)NC(=O)CCc1ccccc1      0

C9H15ClFNO (±1 kJ/mol)

isomer                                           relative enthalpy (kJ/mol)
CO[C@@H]1CCN[C@@H]2C[C@H](F)[C@H](Cl)[C@@H]21    17
CO[C@@H]1CCN[C@@H]2C[C@@H](F)[C@@H](Cl)[C@@H]21  7
CO[C@@H]1CCN[C@@H]2C[C@H](F)[C@@H](Cl)[C@@H]21   3
CO[C@@H]1CCN[C@@H]2C[C@H](F)[C@@H](Cl)[C@H]21    0